Torsional energies (calculated, gas phase, the rest relaxed at each angle, atoms numbered as in the SMILES, hydrogens last, machine-learned potential, ±0.004 eV)

CB(C)CC(F)(F)F:

{"b2_c4_c5_f6_angle_degrees": -150, "relative_energy_ev": 0.087}
{"b2_c4_c5_f6_angle_degrees": -120, "relative_energy_ev": 0.193}
{"b2_c4_c5_f6_angle_degrees": -90, "relative_energy_ev": 0.089}
{"b2_c4_c5_f6_angle_degrees": -60, "relative_energy_ev": 0.000}
{"b2_c4_c5_f6_angle_degrees": -30, "relative_energy_ev": 0.090}
{"b2_c4_c5_f6_angle_degrees": 0, "relative_energy_ev": 0.194}
{"b2_c4_c5_f6_angle_degrees": 30, "relative_energy_ev": 0.090}
{"b2_c4_c5_f6_angle_degrees": 60, "relative_energy_ev": 0.000}
{"b2_c4_c5_f6_angle_degrees": 90, "relative_energy_ev": 0.089}
{"b2_c4_c5_f6_angle_degrees": 120, "relative_energy_ev": 0.193}
{"b2_c4_c5_f6_angle_degrees": 150, "relative_energy_ev": 0.087}
{"b2_c4_c5_f6_angle_degrees": 180, "relative_energy_ev": 0.000}

C[C@@H](C#N)C1CCC1:

{"c1_c2_c5_c6_angle_degrees": -150, "relative_energy_ev": 0.061}
{"c1_c2_c5_c6_angle_degrees": -120, "relative_energy_ev": 0.207}
{"c1_c2_c5_c6_angle_degrees": -90, "relative_energy_ev": 0.146}
{"c1_c2_c5_c6_angle_degrees": -60, "relative_energy_ev": 0.072}
{"c1_c2_c5_c6_angle_degrees": -30, "relative_energy_ev": 0.104}
{"c1_c2_c5_c6_angle_degrees": 0, "relative_energy_ev": 0.204}
{"c1_c2_c5_c6_angle_degrees": 30, "relative_energy_ev": 0.137}
{"c1_c2_c5_c6_angle_degrees": 60, "relative_energy_ev": 0.011}
{"c1_c2_c5_c6_angle_degrees": 90, "relative_energy_ev": 0.056}
{"c1_c2_c5_c6_angle_degrees": 120, "relative_energy_ev": 0.169}
{"c1_c2_c5_c6_angle_degrees": 150, "relative_energy_ev": 0.104}
{"c1_c2_c5_c6_angle_degrees": 180, "relative_energy_ev": 0.000}

N#CCCC=O:

{"c2_c3_c4_c5_angle_degrees": -150, "relative_energy_ev": 0.049}
{"c2_c3_c4_c5_angle_degrees": -120, "relative_energy_ev": 0.113}
{"c2_c3_c4_c5_angle_degrees": -90, "relative_energy_ev": 0.055}
{"c2_c3_c4_c5_angle_degrees": -60, "relative_energy_ev": 0.000}
{"c2_c3_c4_c5_angle_degrees": -30, "relative_energy_ev": 0.079}
{"c2_c3_c4_c5_angle_degrees": 0, "relative_energy_ev": 0.163}
{"c2_c3_c4_c5_angle_degrees": 30, "relative_energy_ev": 0.079}
{"c2_c3_c4_c5_angle_degrees": 60, "relative_energy_ev": 0.000}
{"c2_c3_c4_c5_angle_degrees": 90, "relative_energy_ev": 0.055}
{"c2_c3_c4_c5_angle_degrees": 120, "relative_energy_ev": 0.113}
{"c2_c3_c4_c5_angle_degrees": 150, "relative_energy_ev": 0.049}
{"c2_c3_c4_c5_angle_degrees": 180, "relative_energy_ev": 0.012}

N=CCc1cccs1:

{"n1_c2_c3_c4_angle_degrees": -150, "relative_energy_ev": 0.024}
{"n1_c2_c3_c4_angle_degrees": -120, "relative_energy_ev": 0.000}
{"n1_c2_c3_c4_angle_degrees": -90, "relative_energy_ev": 0.042}
{"n1_c2_c3_c4_angle_degrees": -60, "relative_energy_ev": 0.100}
{"n1_c2_c3_c4_angle_degrees": -30, "relative_energy_ev": 0.096}
{"n1_c2_c3_c4_angle_degrees": 0, "relative_energy_ev": 0.072}
{"n1_c2_c3_c4_angle_degrees": 30, "relative_energy_ev": 0.096}
{"n1_c2_c3_c4_angle_degrees": 60, "relative_energy_ev": 0.100}
{"n1_c2_c3_c4_angle_degrees": 90, "relative_energy_ev": 0.042}
{"n1_c2_c3_c4_angle_degrees": 120, "relative_energy_ev": 0.000}
{"n1_c2_c3_c4_angle_degrees": 150, "relative_energy_ev": 0.024}
{"n1_c2_c3_c4_angle_degrees": 180, "relative_energy_ev": 0.064}